Bonds broken and formed (computed, gas phase, 298.15 K, bond dissociation enthalpies in kJ/mol, machine-learned potential, ±2 kJ/mol)

CC(=O)c1cccnc1C(N)=O + BrBr → CC(=O)Br + NC(=O)c1ncccc1Br; broken C-C in CC(=O)c1cccnc1C(N)=O 400.4, Br-Br in BrBr 192.5; formed C-Br in CC(=O)Br 290.0, C-Br in NC(=O)c1ncccc1Br 326.8; ΔH 592.9 - 616.8 = -23.9 kJ/mol